Calculated tautomers (gas phase, 298.15 K, ±3 kJ/mol):

tautomer A,tautomer B,ΔH (A to B) (kJ/mol),ΔG (A to B) (kJ/mol)
COC(O)=COc1cccc(C(C)C)c1,COC(=O)COc1cccc(C(C)C)c1,-103.5,-103.6
CC(O)=Nc1c[nH]c2cc(C)ccc12,CC(=O)Nc1c[nH]c2cc(C)ccc12,-47.8,-50.9
C=C(O)Nc1c[nH]c2cc(C)ccc12,CC(=O)Nc1c[nH]c2cc(C)ccc12,-107.3,-108.9